Calculated bond lengths and angles (isolated molecules, atoms numbered as in the SMILES, hydrogens last)

**CC(C)(C)COC(=O)OCOc1ccccc1**

bond,length (Å)
C1-C2,1.526
C2-C3,1.526
C2-C4,1.527
C2-C5,1.519
C5-O6,1.440
O6-C7,1.325
C7=O8,1.200
C7-O9,1.347
O9-C10,1.422
C10-O11,1.388
O11-C12,1.374
C12:C13,1.390
C13:C14,1.394
C14:C15,1.387
C15:C16,1.393
C16:C17,1.386
C17:C12,1.393

angle,value (degrees)
C1-C2-C3,110.1
C1-C2-C4,109.8
C1-C2-C5,110.1
C3-C2-C4,109.8
C3-C2-C5,110.2
C4-C2-C5,106.9
C2-C5-O6,108.5
C5-O6-C7,114.3
O6-C7-O8,126.6
O6-C7-O9,107.5
O8-C7-O9,125.9
C7-O9-C10,114.6
O9-C10-O11,112.0
C10-O11-C12,117.8

**CC(C)(C)COC(=O)OC[SiH3]**

bond,length (Å)
C1-C2,1.526
C2-C3,1.526
C2-C4,1.527
C2-C5,1.519
C5-O6,1.439
O6-C7,1.328
C7=O8,1.202
C7-O9,1.337
O9-C10,1.440
C10-Si11,1.881

angle,value (degrees)
C1-C2-C3,110.1
C1-C2-C4,109.8
C1-C2-C5,110.1
C3-C2-C4,109.8
C3-C2-C5,110.1
C4-C2-C5,106.9
C2-C5-O6,108.6
C5-O6-C7,114.3
O6-C7-O8,126.4
O6-C7-O9,107.9
O8-C7-O9,125.7
C7-O9-C10,114.2
O9-C10-Si11,107.4

**CC(C)(C)COC(=O)OCc1ccc(C#N)cc1**

bond,length (Å)
C1-C2,1.527
C2-C3,1.526
C2-C4,1.527
C2-C5,1.524
C5-O6,1.440
O6-C7,1.327
C7=O8,1.204
C7-O9,1.338
O9-C10,1.439
C10-C11,1.502
C11:C12,1.392
C12:C13,1.388
C13:C14,1.395
C14-C15,1.435
C15#N16,1.158
C14:C17,1.397
C17:C18,1.386
C18:C11,1.395

angle,value (degrees)
C1-C2-C3,109.9
C1-C2-C4,109.8
C1-C2-C5,110.4
C3-C2-C4,109.9
C3-C2-C5,109.8
C4-C2-C5,106.9
C2-C5-O6,111.1
C5-O6-C7,116.2
O6-C7-O8,127.2
O6-C7-O9,107.5
O8-C7-O9,125.3
C7-O9-C10,114.0
O9-C10-C11,110.7
C10-C11-C12,120.8

**CC(C)(C)COC(=O)OCc1ccc(Cl)cc1**

bond,length (Å)
C1-C2,1.527
C2-C3,1.526
C2-C4,1.527
C2-C5,1.524
C5-O6,1.439
O6-C7,1.329
C7=O8,1.204
C7-O9,1.335
O9-C10,1.443
C10-C11,1.500
C11:C12,1.394
C12:C13,1.388
C13:C14,1.389
C14-Cl15,1.731
C14:C16,1.388
C16:C17,1.390
C17:C11,1.393

angle,value (degrees)
C1-C2-C3,110.0
C1-C2-C4,109.8
C1-C2-C5,110.5
C3-C2-C4,109.9
C3-C2-C5,109.8
C4-C2-C5,106.8
C2-C5-O6,111.2
C5-O6-C7,116.1
O6-C7-O8,126.9
O6-C7-O9,107.6
O8-C7-O9,125.6
C7-O9-C10,114.4
O9-C10-C11,111.0
C10-C11-C12,119.9

**CC(C)COC(=O)OCC(F)F**

bond,length (Å)
C1-C2,1.523
C2-C3,1.522
C2-C4,1.516
C4-O5,1.442
O5-C6,1.324
C6=O7,1.204
C6-O8,1.340
O8-C9,1.424
C9-C10,1.510
C10-F11,1.358
C10-F12,1.355

angle,value (degrees)
C1-C2-C3,111.3
C1-C2-C4,108.6
C3-C2-C4,111.2
C2-C4-O5,111.9
C4-O5-C6,115.0
O5-C6-O7,127.0
O5-C6-O8,107.8
O7-C6-O8,125.2
C6-O8-C9,114.5
O8-C9-C10,111.4
C9-C10-F11,107.6
C9-C10-F12,110.0
F11-C10-F12,107.6

**CC(C)COC(=O)OCCCl**

bond,length (Å)
C1-C2,1.522
C2-C3,1.523
C2-C4,1.516
C4-O5,1.441
O5-C6,1.327
C6=O7,1.204
C6-O8,1.337
O8-C9,1.433
C9-C10,1.512
C10-Cl11,1.780

angle,value (degrees)
C1-C2-C3,111.3
C1-C2-C4,111.3
C3-C2-C4,108.5
C2-C4-O5,112.1
C4-O5-C6,114.9
O5-C6-O7,126.6
O5-C6-O8,107.8
O7-C6-O8,125.6
C6-O8-C9,114.7
O8-C9-C10,109.8
C9-C10-Cl11,108.8